Calculated heats of reaction (gas phase, 298.15 K, from a machine-learned potential, ±0.7 kcal/mol)

reaction,heat of reaction (kcal/mol),ΔG (kcal/mol)
CSCC=Cc1cccc(C(F)(F)F)c1 + O = CSCCC(O)c1cccc(C(F)(F)F)c1,-7.2,5.3
CSCC=Cc1cccc(C(F)(F)F)c1 + O[N+](=O)[O-] = CSCC=Cc1cc([N+](=O)[O-])cc(C(F)(F)F)c1 + O,-28.6,-27.0
CSCC=Cc1cccc(C(F)(F)F)c1 + ClCl = CSCC=Cc1ccc(Cl)c(C(F)(F)F)c1 + Cl,-26.1,-25.3
CSCC=Cc1cccc(C(F)(F)F)c1 + OO = CS(=O)CC=Cc1cccc(C(F)(F)F)c1 + O,-51.6,-49.9
CSCC=Cc1cccc(C(F)(F)F)c1 + ClCl = FC(F)(F)c1cccc(C=CCSCCl)c1 + Cl,-28.3,-27.0
CSCC=Cc1cccc(C(F)(F)F)c1 + Br = CSCC(Br)Cc1cccc(C(F)(F)F)c1,-14.8,-3.1
CSCC=Cc1cccc(C(F)(F)F)c1 + O[N+](=O)[O-] = CSCC=Cc1ccc([N+](=O)[O-])c(C(F)(F)F)c1 + O,-22.1,-20.3
CSCC=Cc1cccc(C(F)(F)F)c1 + O = CSCC(O)Cc1cccc(C(F)(F)F)c1,-9.5,2.4
CCC(=O)C=CCOC(C)=O + ClCl = CC(=O)OCC=CC(=O)CCCl + Cl,-27.5,-26.6
CCC(=O)C=CCOC(C)=O + NO = CCC(C=CCOC(C)=O)=NO + O,-10.2,-8.1
CCC(=O)C=CCOC(C)=O + BrBr = CCC(=O)C(Br)C(Br)COC(C)=O,-24.7,-12.4
CCC(=O)C=CCOC(C)=O + ClCl = CCC(=O)C=CCOC(=O)CCl + Cl,-22.7,-21.6
CCC(=O)C=CCOC(C)=O + Cl = CCC(=O)CC(Cl)COC(C)=O,-15.4,-3.4
CCC(=O)C=CCOC(C)=O + C = CC(=O)OCC=CC=O + CCC,8.9,7.4
CCC(=O)C=CCOC(C)=O + Br = CCC(=O)C(Br)CCOC(C)=O,-15.6,-4.3
CCC(=O)C=CCOC(C)=O + C=CC=C = CCC(=O)C1CC=CCC1COC(C)=O,-40.0,-24.1
CC(=O)Oc1cccc(C(=O)NCC=O)c1 + O[N+](=O)[O-] = CC(=O)Oc1ccc([N+](=O)[O-])c(C(=O)NCC=O)c1 + O,-24.1,-22.5
CC(=O)Oc1cccc(C(=O)NCC=O)c1 + O = CC(=O)Oc1cccc(C(=O)O)c1 + NCC=O,5.9,3.9
CC(=O)Oc1cccc(C(=O)NCC=O)c1 + ClCl = CC(=O)Oc1cccc(C(=O)NC(Cl)C=O)c1 + Cl,-28.3,-27.5
CC(=O)Oc1cccc(C(=O)NCC=O)c1 + O = CC(=O)Oc1cccc(C(=O)NCC(O)O)c1,-9.1,3.0
CC(=O)Oc1cccc(C(=O)NCC=O)c1 + NO = CC(=O)Oc1cccc(C(=O)NCC=NO)c1 + O,-11.7,-10.2
CC(=O)Oc1cccc(C(=O)NCC=O)c1 + OO = CC(=O)Oc1cccc(C(=O)NCC(=O)O)c1 + O,-87.8,-86.6
CC(=O)Oc1cccc(C(=O)NCC=O)c1 + ClCl = CC(=O)Oc1cc(Cl)cc(C(=O)NCC=O)c1 + Cl,-28.3,-27.8
CC(=O)Oc1cccc(C(=O)NCC=O)c1 + CN = CN=CCNC(=O)c1cccc(OC(C)=O)c1 + O,-5.9,-4.5
CC(CCC1CC1)N(C)C + [H][H] = CC(C)CCC(C)N(C)C,-37.6,-29.2
CC(CCC1CC1)N(C)C + [H][H] = CCCCCC(C)N(C)C,-35.6,-27.4
CC(CCC1CC1)N(C)C + ClCl = CC(CC(Cl)C1CC1)N(C)C + Cl,-31.3,-30.1
CC(CCC1CC1)N(C)C + C = CC + CN(C)CCCC1CC1,2.8,2.3
CC(CCC1CC1)N(C)C + ClCl = CC(CCC1(Cl)CC1)N(C)C + Cl,-32.3,-30.7
CC(C)C[SiH2][N+](=O)[O-] + ClCl = CC(CCl)C[SiH2][N+](=O)[O-] + Cl,-29.2,-28.3
CC(C)C[SiH2][N+](=O)[O-] + ClCl = CC(C)C(Cl)[SiH2][N+](=O)[O-] + Cl,-27.6,-27.0
CC(C)C[SiH2][N+](=O)[O-] + C = CC + CCC[SiH2][N+](=O)[O-],4.2,2.8
CC(=O)OC(=O)C[Si](C)(C)C + O = CC(=O)O + C[Si](C)(C)CC(=O)O,-10.2,-12.1
CC(=O)OC(=O)C[Si](C)(C)C + ClCl = C[Si](C)(C)CC(=O)OC(=O)CCl + Cl,-24.2,-23.2
CC(=O)OC(=O)C[Si](C)(C)C + C = CC + C[Si](C)(C)CC(=O)OC=O,7.2,6.0
CC(=O)OC(=O)C[Si](C)(C)C + C = CC(=O)OC(C)=O + C[Si](C)(C)C,3.9,2.1
CC(=O)OC(=O)C[Si](C)(C)C + ClCl = CC(=O)OC(=O)C[Si](C)(C)CCl + Cl,-26.7,-25.9